# Enthalpies of homolysis, computed (isolated molecules, 298.15 K, ±0.02 eV)

## COC(=O)CC#N

| bond | radicals formed | enthalpy of homolysis (eV) |
| --- | --- | --- |
| C-O | [CH3] + N#CCC([O])=O | 3.902 |
| C-O | C[O] + N#CC[C]=O | 4.385 |
| C-C | CO[C]=O + [CH2]C#N | 3.594 |
| C-C | [CH2]C(=O)OC + [C]#N | 4.894 |
| C-H | [CH2]OC(=O)CC#N + [H] | 4.348 |
| C-H | COC(=O)[CH]C#N + [H] | 3.934 |

## C=C(C)C(=O)OC

| bond | radicals formed | enthalpy of homolysis (eV) |
| --- | --- | --- |
| C-C | C=[C]C(=O)OC + [CH3] | 4.483 |
| C-C | C=[C]C + CO[C]=O | 4.452 |
| C-O | C=C(C)[C]=O + C[O] | 4.301 |
| C-O | C=C(C)C([O])=O + [CH3] | 3.777 |
| C-H | [CH]=C(C)C(=O)OC + [H] | 4.856 |
| C-H | [CH2]C(=C)C(=O)OC + [H] | 3.862 |
| C-H | [CH2]OC(=O)C(=C)C + [H] | 4.295 |

## BrC1CCC(c2cccs2)CC1

| bond | radicals formed | enthalpy of homolysis (eV) |
| --- | --- | --- |
| C-Br | [Br] + [CH]1CCC(c2cccs2)CC1 | 3.132 |
| C-C | BrC1CC[CH]CC1 + [c]1cccs1 | 4.673 |
| C-H | Br[C]1CCC(c2cccs2)CC1 + [H] | 4.237 |
| C-H | BrC1[CH]CC(c2cccs2)CC1 + [H] | 4.188 |
| C-H | BrC1C[CH]C(c2cccs2)CC1 + [H] | 4.311 |
| C-H | BrC1CC[C](c2cccs2)CC1 + [H] | 3.640 |
| C-H | BrC1CCC(c2[c]ccs2)CC1 + [H] | 5.002 |
| C-H | BrC1CCC(c2c[c]cs2)CC1 + [H] | 5.003 |
| C-H | BrC1CCC(c2cc[c]s2)CC1 + [H] | 5.098 |

## SCC=Cc1ccccc1

| bond | radicals formed | enthalpy of homolysis (eV) |
| --- | --- | --- |
| C-S | [SH] + [CH2]C=Cc1ccccc1 | 2.434 |
| C-C | [CH2]S + [CH]=Cc1ccccc1 | 4.134 |
| C-C | [CH]=CCS + [c]1ccccc1 | 5.071 |
| S-H | [S]CC=Cc1ccccc1 + [H] | 3.802 |
| C-H | S[CH]C=Cc1ccccc1 + [H] | 3.409 |
| C-H | SC[C]=Cc1ccccc1 + [H] | 4.755 |
| C-H | SCC=[C]c1ccccc1 + [H] | 4.520 |
| C-H | SCC=Cc1[c]cccc1 + [H] | 4.860 |
| C-H | SCC=Cc1c[c]ccc1 + [H] | 4.881 |
| C-H | SCC=Cc1cc[c]cc1 + [H] | 4.900 |

## OCCOCCCl

| bond | radicals formed | enthalpy of homolysis (eV) |
| --- | --- | --- |
| C-O | [OH] + [CH2]COCCCl | 4.160 |
| C-C | [CH2]O + [CH2]OCCCl | 3.699 |
| C-O | [CH2]CO + [O]CCCl | 3.785 |
| C-O | [O]CCO + [CH2]CCl | 3.698 |
| C-C | [CH2]OCCO + [CH2]Cl | 3.694 |
| C-Cl | [CH2]COCCO + [Cl] | 3.664 |
| O-H | [O]CCOCCCl + [H] | 4.637 |
| C-H | O[CH]COCCCl + [H] | 4.127 |
| C-H | OC[CH]OCCCl + [H] | 4.176 |
| C-H | OCCO[CH]CCl + [H] | 3.969 |
| C-H | OCCOC[CH]Cl + [H] | 4.268 |

## NCNC(=O)C(N)F

| bond | radicals formed | enthalpy of homolysis (eV) |
| --- | --- | --- |
| C-N | [NH2] + [CH2]NC(=O)C(N)F | 3.601 |
| C-N | [CH2]N + [NH]C(=O)C(N)F | 4.090 |
| C-N | [NH]CN + NC(F)[C]=O | 4.308 |
| C-C | NCN[C]=O + N[CH]F | 3.729 |
| C-N | NCNC(=O)[CH]F + [NH2] | 3.835 |
| C-F | N[CH]C(=O)NCN + [F] | 4.532 |
| N-H | [NH]CNC(=O)C(N)F + [H] | 4.442 |
| C-H | N[CH]NC(=O)C(N)F + [H] | 4.061 |
| N-H | NC[N]C(=O)C(N)F + [H] | 4.750 |
| C-H | NCNC(=O)[C](N)F + [H] | 3.831 |
| N-H | [NH]C(F)C(=O)NCN + [H] | 4.419 |